Computed positions (nm), a relaxed molecule. Atoms in no particular order

atom x y z
C1 -0.2454 -0.1002 0.1076
H2 -0.0070 -0.1218 -0.1317
H3 0.3370 0.1047 -0.2774
C4 -0.1813 -0.1414 -0.0086
H5 -0.2361 0.0260 0.2812
C6 -0.0621 0.0472 0.1583
O7 0.1899 0.1487 0.0773
O8 0.2442 -0.0922 -0.1351
C9 -0.1857 -0.0058 0.1911
C10 -0.0571 -0.0887 -0.0420
C11 0.2518 0.1313 -0.2130
C12 0.0026 0.0057 0.0416
O13 0.1893 0.2335 -0.2238
H14 -0.2278 -0.2146 -0.0731
C15 0.1331 0.0662 0.0087
C16 0.2103 0.0220 -0.1153
H17 -0.0139 0.1207 0.2212
H18 -0.3418 -0.1416 0.1333

Bonds of each atom but hydrogen, with their lengths:
C1: C4 0.1390, C9 0.1395, H18 0.1080
C4: C1 0.1390, C10 0.1390, H14 0.1081
C6: C9 0.1384, C12 0.1397, H17 0.1081
O7: C15 0.1214
O8: C16 0.1208
C9: C1 0.1395, H5 0.1080, C6 0.1384
C10: H2 0.1079, C4 0.1390, C12 0.1395
C11: H3 0.1101, O13 0.1203, C16 0.1524
C12: C6 0.1397, C10 0.1395, C15 0.1476
O13: C11 0.1203
C15: O7 0.1214, C12 0.1476, C16 0.1526
C16: O8 0.1208, C11 0.1524, C15 0.1526

Double bonds: O7=C15, O8=C16, C11=O13
Aromatic bonds: C1:C4, C1:C9, C4:C10, C6:C9, C6:C12, C10:C12

SMILES: O=CC(=O)C(=O)c1ccccc1

Atoms in the order of the SMILES: O13, C11, C16, O8, C15, O7, C12, C10, C4, C1, C9, C6